**Calculated geometry of F[C@]12[C@H](CCn3cncn3)OCO[C@H]1NC[C@@H]1CCCC[C@H]12, C15H23FN4O2 (gas phase, Å, at the energy minimum)**

Rotational constants (GHz): 0.384, 0.281, 0.208

45
C15H23FN4O2
H -1.463 -2.171 1.778
O 2.528 2.774 -0.584
C -0.443 -2.449 2.060
H -0.523 -3.254 2.791
H 3.244 1.228 0.463
C 0.416 -1.782 -0.189
H 1.643 4.153 -1.740
C 0.458 -0.103 1.689
H 1.999 2.839 1.797
C -3.126 -1.225 -1.725
H -0.087 -0.722 -2.310
C 0.301 -2.920 0.819
H -3.103 -1.863 -2.592
C 1.491 0.556 -0.556
H -2.024 0.210 -3.670
H -0.597 -1.482 -0.467
C -0.233 0.340 -2.466
N -2.741 0.550 -0.485
F 2.387 0.043 -1.500
N -3.708 -1.494 -0.569
O 0.741 2.383 -1.989
H 0.927 -2.122 -1.091
H 2.151 -0.958 0.722
C 1.277 1.000 2.330
H 0.657 3.595 -0.339
C 0.326 1.185 -1.324
N -2.550 -0.014 -1.699
N 1.499 2.069 1.370
C 1.347 3.303 -1.135
C -3.443 -0.375 0.151
H -3.778 -0.230 1.163
H -0.286 -0.885 3.547
H -0.453 1.427 -0.595
H -0.214 -3.766 0.364
H 2.221 0.565 2.694
H 1.302 -3.264 1.099
C 2.261 1.646 0.213
H 0.330 0.615 -3.356
H 1.249 -1.568 3.039
C -1.711 0.613 -2.708
H -0.522 0.303 1.416
H 0.750 1.413 3.191
C 0.265 -1.251 2.678
H -1.921 1.680 -2.697
C 1.161 -0.591 0.415